Conformers (calculated, isolated molecules, atoms numbered as in the SMILES, hydrogens last, ±0.004 eV)

**N#Cc1ccc([C@H]2CC[C@H]([SiH3])CC2)cc1**

conformer: shape, ΔE (eV)
1: C5-C6-C7-C8 118°; C6 on C7 equatorial; Si11 on C10 equatorial, 0.000
2: C5-C6-C7-C8 111°, 0.302
3: C5-C6-C7-C8 123°, 0.319

**CC(=O)N(CO)c1cc([C@@H](C)CCO)cc(S)c1C**

1: C1-C2-N4-C5 173°; C2-N4-C5-O6 -65°; N4-C5-O6-H25 70°; C2-N4-C7-C8 93°; C8-C9-C10-C11 131°; hydrogen bond O6-H···O3 2.25 Å, 0.000
2: C1-C2-N4-C5 174°; C2-N4-C5-O6 -65°; N4-C5-O6-H25 70°; C2-N4-C7-C8 97°; C8-C9-C10-C11 -63°; hydrogen bond O6-H···O3 2.25 Å, 0.002
3: C1-C2-N4-C5 -175°; C2-N4-C5-O6 66°; N4-C5-O6-H25 -70°; C2-N4-C7-C8 -96°; C8-C9-C10-C11 115°; hydrogen bond O6-H···O3 2.25 Å, 0.023
4: C1-C2-N4-C5 -178°; C2-N4-C5-O6 67°; N4-C5-O6-H25 -69°; C2-N4-C7-C8 -75°; C8-C9-C10-C11 142°; hydrogen bond O6-H···O3 2.26 Å, 0.026
5: C1-C2-N4-C5 180°; C2-N4-C5-O6 65°; N4-C5-O6-H25 -69°; C2-N4-C7-C8 104°; C8-C9-C10-C11 119°; hydrogen bond O6-H···O3 2.18 Å, 0.031

**COC(=O)c1ccc([S@@](C)=O)cc1**

1: C1-O2-C3-O4 0°; O2-C3-C5-C6 179°; C7-C8-S9-C10 75°, 0.000
2: C1-O2-C3-O4 0°; O2-C3-C5-C6 1°; C7-C8-S9-C10 78°, 0.007

**CSc1nc([C@@H](/C=N\O)c2ccccc2P(C)C)cs1**

1: C1-S2-C3-N4 -2°; N4-C5-C6-C7 36°; C5-C6-C7-N8 -163°; C7-N8-O9-H26 179°; C5-C6-C10-C11 112°, 0.000
2: C1-S2-C3-N4 -5°; N4-C5-C6-C7 35°; C5-C6-C7-N8 -162°; C7-N8-O9-H26 179°; C5-C6-C10-C11 113°, 0.001
3: C1-S2-C3-N4 -2°; N4-C5-C6-C7 174°; C5-C6-C7-N8 -79°; C7-N8-O9-H26 -177°; C5-C6-C10-C11 -57°, 0.009
4: C1-S2-C3-N4 180°; N4-C5-C6-C7 41°; C5-C6-C7-N8 -167°; C7-N8-O9-H26 179°; C5-C6-C10-C11 108°, 0.052

**COC(=O)[C@@H](CCN)C(=O)NCC1CC1**

1: C1-O2-C3-O4 1°; O2-C3-C5-C6 98°; C3-C5-C6-C7 -178°; C5-C6-C7-N8 54°; C6-C7-N8-H24 50°; hydrogen bond N11-H···O4 1.97 Å, 0.000
2: C1-O2-C3-O4 -1°; O2-C3-C5-C6 124°; C3-C5-C6-C7 -64°; C5-C6-C7-N8 -60°; C6-C7-N8-H24 177°; hydrogen bond N11-H···O4 2.08 Å, 0.034
3: C1-O2-C3-O4 4°; O2-C3-C5-C6 -25°; C3-C5-C6-C7 179°; C5-C6-C7-N8 51°; C6-C7-N8-H24 59°; hydrogen bond N11-H···N8 2.29 Å, 0.059
4: C1-O2-C3-O4 2°; O2-C3-C5-C6 -30°; C3-C5-C6-C7 -165°; C5-C6-C7-N8 -179°; C6-C7-N8-H24 62°, 0.066
5: C1-O2-C3-O4 0°; O2-C3-C5-C6 -23°; C3-C5-C6-C7 -163°; C5-C6-C7-N8 176°; C6-C7-N8-H24 -70°; hydrogen bond N11-H···O4 2.19 Å, 0.104

**CNc1nnc(C(=O)N/C=N/[C@@H]2CC[C@@H]3CC[C@@H]3C2)cc1S**

1: C1-N2-C3-N4 -9°; N5-C6-C7-O8 -180°; C6-C7-N9-C10 -179°; C7-N9-C10-N11 179°; C10-N11-C12-C13 -127°, 0.000
2: C1-N2-C3-N4 10°; N5-C6-C7-O8 -180°; C6-C7-N9-C10 -179°; C7-N9-C10-N11 -180°; C10-N11-C12-C13 61°, 0.013
3: C1-N2-C3-N4 -8°; N5-C6-C7-O8 -180°; C6-C7-N9-C10 -179°; C7-N9-C10-N11 -180°; C10-N11-C12-C13 61°, 0.021
4: C1-N2-C3-N4 9°; N5-C6-C7-O8 -180°; C6-C7-N9-C10 -178°; C7-N9-C10-N11 178°; C10-N11-C12-C13 -115°, 0.043
5: C1-N2-C3-N4 -9°; N5-C6-C7-O8 -180°; C6-C7-N9-C10 -179°; C7-N9-C10-N11 -180°; C10-N11-C12-C13 17°, 0.120